Effects of one substituent, calculated (gas phase, 298.15 K, ±0.5 kcal/mol):

**Bond dissociation enthalpy**

substituent	molecule	product	bond dissociation enthalpy (kcal/mol)
dimethylamino	CN(C)c1ccnc(Br)c1	CN(C)c1c[c]nc(Br)c1 + [H]	108.1
isopropyl	CC(C)c1ccnc(Br)c1	CC(C)c1c[c]nc(Br)c1 + [H]	108.2
tert-butyl	CC(C)(C)c1ccnc(Br)c1	CC(C)(C)c1c[c]nc(Br)c1 + [H]	108.2
cyclopropyl	Brc1cc(C2CC2)ccn1	Brc1cc(C2CC2)c[c]n1 + [H]	108.3
benzyl	Brc1cc(Cc2ccccc2)ccn1	Brc1cc(Cc2ccccc2)c[c]n1 + [H]	108.3
ethyl	CCc1ccnc(Br)c1	CCc1c[c]nc(Br)c1 + [H]	108.3
methyl	Cc1ccnc(Br)c1	Cc1c[c]nc(Br)c1 + [H]	108.3
methylthio	CSc1ccnc(Br)c1	CSc1c[c]nc(Br)c1 + [H]	108.4
hydroxymethyl	OCc1ccnc(Br)c1	OCc1c[c]nc(Br)c1 + [H]	108.4
hydroxy	Oc1ccnc(Br)c1	Oc1c[c]nc(Br)c1 + [H]	108.5
vinyl	C=Cc1ccnc(Br)c1	C=Cc1c[c]nc(Br)c1 + [H]	108.5
chloro	Clc1ccnc(Br)c1	Clc1c[c]nc(Br)c1 + [H]	108.6
acetamido	CC(=O)Nc1ccnc(Br)c1	CC(=O)Nc1c[c]nc(Br)c1 + [H]	108.6
ethynyl	C#Cc1ccnc(Br)c1	C#Cc1c[c]nc(Br)c1 + [H]	108.7
acetoxy	CC(=O)Oc1ccnc(Br)c1	CC(=O)Oc1c[c]nc(Br)c1 + [H]	108.7
fluoro	Fc1ccnc(Br)c1	Fc1c[c]nc(Br)c1 + [H]	108.8
carbamoyl	NC(=O)c1ccnc(Br)c1	NC(=O)c1c[c]nc(Br)c1 + [H]	108.8
methoxycarbonyl	COC(=O)c1ccnc(Br)c1	COC(=O)c1c[c]nc(Br)c1 + [H]	108.9
carboxy	O=C(O)c1ccnc(Br)c1	O=C(O)c1c[c]nc(Br)c1 + [H]	108.9
cyano	N#Cc1ccnc(Br)c1	N#Cc1c[c]nc(Br)c1 + [H]	109.1

**Oxime formation with NO**

substituent	molecule	product	reaction enthalpy (kcal/mol)
mercapto	CC(C)(C)c1cccc(C(=O)CS)c1	CC(C)(C)c1cccc(C(CS)=NO)c1 + O	-10.9
trifluoromethyl	CC(C)(C)c1cccc(C(=O)CC(F)(F)F)c1	CC(C)(C)c1cccc(C(CC(F)(F)F)=NO)c1 + O	-10.9
carbamoyl	CC(C)(C)c1cccc(C(=O)CC(N)=O)c1	CC(C)(C)c1cccc(C(CC(N)=O)=NO)c1 + O	-10.8
methylsulfonyl	CC(C)(C)c1cccc(C(=O)CS(C)(=O)=O)c1	CC(C)(C)c1cccc(C(CS(C)(=O)=O)=NO)c1 + O	-10.8
chloro	CC(C)(C)c1cccc(C(=O)CCl)c1	CC(C)(C)c1cccc(C(CCl)=NO)c1 + O	-10.8
vinyl	C=CCC(=O)c1cccc(C(C)(C)C)c1	C=CCC(=NO)c1cccc(C(C)(C)C)c1 + O	-10.5
tert-butyl	CC(C)(C)CC(=O)c1cccc(C(C)(C)C)c1	CC(C)(C)CC(=NO)c1cccc(C(C)(C)C)c1 + O	-10.4
fluoro	CC(C)(C)c1cccc(C(=O)CF)c1	CC(C)(C)c1cccc(C(CF)=NO)c1 + O	-10.4
methoxy	COCC(=O)c1cccc(C(C)(C)C)c1	COCC(=NO)c1cccc(C(C)(C)C)c1 + O	-10.2
cyano	CC(C)(C)c1cccc(C(=O)CC#N)c1	CC(C)(C)c1cccc(C(CC#N)=NO)c1 + O	-10.2
methylthio	CSCC(=O)c1cccc(C(C)(C)C)c1	CSCC(=NO)c1cccc(C(C)(C)C)c1 + O	-10.1
isopropyl	CC(C)CC(=O)c1cccc(C(C)(C)C)c1	CC(C)CC(=NO)c1cccc(C(C)(C)C)c1 + O	-10.0
ethynyl	C#CCC(=O)c1cccc(C(C)(C)C)c1	C#CCC(=NO)c1cccc(C(C)(C)C)c1 + O	-9.9
acetoxy	CC(=O)OCC(=O)c1cccc(C(C)(C)C)c1	CC(=O)OCC(=NO)c1cccc(C(C)(C)C)c1 + O	-9.4
methyl	CCC(=O)c1cccc(C(C)(C)C)c1	CCC(=NO)c1cccc(C(C)(C)C)c1 + O	-9.2
acetamido	CC(=O)NCC(=O)c1cccc(C(C)(C)C)c1	CC(=O)NCC(=NO)c1cccc(C(C)(C)C)c1 + O	-8.9
amino	CC(C)(C)c1cccc(C(=O)CN)c1	CC(C)(C)c1cccc(C(CN)=NO)c1 + O	-8.4
aminomethyl	CC(C)(C)c1cccc(C(=O)CCN)c1	CC(C)(C)c1cccc(C(CCN)=NO)c1 + O	-7.7
hydroxymethyl	CC(C)(C)c1cccc(C(=O)CCO)c1	CC(C)(C)c1cccc(C(CCO)=NO)c1 + O	-7.4
hydroxy	CC(C)(C)c1cccc(C(=O)CO)c1	CC(C)(C)c1cccc(C(CO)=NO)c1 + O	-6.9

**Proton affinity**

substituent	molecule	product	proton affinity (kcal/mol)
nitro	O=[N+]([O-])c1nc2ccc(F)cc2[nH]1	O=[N+]([O-])c1[nH]c2cc(F)ccc2[nH+]1	208.8
cyano	N#Cc1nc2ccc(F)cc2[nH]1	N#Cc1[nH]c2cc(F)ccc2[nH+]1	210.6
trifluoromethyl	Fc1ccc2nc(C(F)(F)F)[nH]c2c1	Fc1ccc2[nH+]c(C(F)(F)F)[nH]c2c1	214.0
formyl	O=Cc1nc2ccc(F)cc2[nH]1	O=Cc1[nH]c2cc(F)ccc2[nH+]1	215.0
carbamoyl	NC(=O)c1nc2ccc(F)cc2[nH]1	NC(=O)c1[nH]c2cc(F)ccc2[nH+]1	215.2
methylsulfonyl	CS(=O)(=O)c1nc2ccc(F)cc2[nH]1	CS(=O)(=O)c1[nH]c2cc(F)ccc2[nH+]1	215.7
carboxy	O=C(O)c1nc2ccc(F)cc2[nH]1	O=C(O)c1[nH]c2cc(F)ccc2[nH+]1	218.0
chloro	Fc1ccc2nc(Cl)[nH]c2c1	Fc1ccc2[nH+]c(Cl)[nH]c2c1	218.7
hydroxy	Oc1nc2ccc(F)cc2[nH]1	Oc1[nH]c2cc(F)ccc2[nH+]1	218.9
bromo	Fc1ccc2nc(Br)[nH]c2c1	Fc1ccc2[nH+]c(Br)[nH]c2c1	219.9
methoxycarbonyl	COC(=O)c1nc2ccc(F)cc2[nH]1	COC(=O)c1[nH]c2cc(F)ccc2[nH+]1	223.6
H	Fc1ccc2nc[nH]c2c1	Fc1ccc2[nH+]c[nH]c2c1	223.9
ethynyl	C#Cc1nc2ccc(F)cc2[nH]1	C#Cc1[nH]c2cc(F)ccc2[nH+]1	224.4
acetamido	CC(=O)Nc1nc2ccc(F)cc2[nH]1	CC(=O)Nc1[nH]c2cc(F)ccc2[nH+]1	225.3
acetoxy	CC(=O)Oc1nc2ccc(F)cc2[nH]1	CC(=O)Oc1[nH]c2cc(F)ccc2[nH+]1	225.8
methylthio	CSc1nc2ccc(F)cc2[nH]1	CSc1[nH]c2cc(F)ccc2[nH+]1	225.9
hydroxymethyl	OCc1nc2ccc(F)cc2[nH]1	OCc1[nH]c2cc(F)ccc2[nH+]1	227.8
isopropyl	CC(C)c1nc2ccc(F)cc2[nH]1	CC(C)c1[nH]c2cc(F)ccc2[nH+]1	230.6
cyclopropyl	Fc1ccc2nc(C3CC3)[nH]c2c1	Fc1ccc2[nH+]c(C3CC3)[nH]c2c1	231.2
dimethylamino	CN(C)c1nc2ccc(F)cc2[nH]1	CN(C)c1[nH]c2cc(F)ccc2[nH+]1	234.7